**Conformers of C#CON(C)[C@@H]1O[C@@H]2NCC[C@@H](N(C)[C@@H]3C[N@@]3C)[C@H]2[C@H]1OCC (computed, isolated molecules, atoms numbered as in the SMILES, hydrogens last, machine-learned potential, ±0.1 kcal/mol)**

conformer	shape	energy above the lowest (kcal/mol)
1	C2-O3-N4-C5 124°; O3-N4-C6-O7 -167°; C11-C12-N13-C14 -152°; C12-N13-C15-C16 -92°; C19-C20-O21-C22 -165°; O7 on C8 equatorial; N13 on C12 axial; C20 on C19 equatorial	0.00
2	C2-O3-N4-C5 125°; O3-N4-C6-O7 -168°; C11-C12-N13-C14 57°; C12-N13-C15-C16 -82°; C19-C20-O21-C22 -158°; O7 on C8 equatorial; N13 on C12 axial; C20 on C19 equatorial	1.37
3	C2-O3-N4-C5 95°; O3-N4-C6-O7 -66°; C11-C12-N13-C14 73°; C12-N13-C15-C16 133°; C19-C20-O21-C22 -167°; O7 on C8 equatorial; N13 on C12 axial; C20 on C19 equatorial	2.06
4	C2-O3-N4-C5 121°; O3-N4-C6-O7 -167°; C11-C12-N13-C14 21°; C12-N13-C15-C16 -81°; C19-C20-O21-C22 59°; O7 on C8 equatorial; N13 on C12 axial; C20 on C19 equatorial	4.38